## Reaction energies, computed (isolated molecules, 298.15 K, machine-learned potential, ±3 kJ/mol)

reaction	type	ΔH (kJ/mol)	Gibbs energy of reaction (kJ/mol)
CS(=O)(=O)C(=O)C(=O)OCO + hydrogen, [H][H] ⇌ CS(=O)(=O)C(O)C(=O)OCO	reverse of the loss of hydrogen from the alcohol	-129.4	-90.3